Conformers (calculated, isolated molecules, atoms numbered as in the SMILES, hydrogens last, ±0.4 kJ/mol)

**CC(C)(C)[C@H]1CS[C@H]2N[C@@H]3[C@@H](CCCC[C@H]3F)[C@H](S(N)(=O)=O)[C@@H]12**

conformer,shape,relative energy (kJ/mol)
1,C1-C2-C5-C6 169°; C11-C18-S19-N20 -59°; C18-S19-N20-H50 87°,0.00
2,C1-C2-C5-C6 169°; C11-C18-S19-N20 58°; C18-S19-N20-H50 -118°,0.85
3,C1-C2-C5-C6 171°; C11-C18-S19-N20 -83°; C18-S19-N20-H50 28°; hydrogen bond N20-H···N9 2.11 Å,1.64
4,C1-C2-C5-C6 52°; C11-C18-S19-N20 -73°; C18-S19-N20-H50 116°,4.46
5,C1-C2-C5-C6 44°; C11-C18-S19-N20 -159°; C18-S19-N20-H50 -107°,19.10

**COc1ccc(C/C(O)=C/C(=O)O)cc1**

conformer,shape,relative energy (kJ/mol)
1,C1-O2-C3-C4 -180°; C5-C6-C7-C8 -90°; C6-C7-C8-O9 -180°; C7-C8-O9-H23 180°; C8-C10-C11-O12 0°; hydrogen bond O9-H···O12 1.72 Å,0.00
2,C1-O2-C3-C4 -179°; C5-C6-C7-C8 -94°; C6-C7-C8-O9 -69°; C7-C8-O9-H23 178°; C8-C10-C11-O12 0°; hydrogen bond O9-H···O12 1.72 Å,3.10
3,C1-O2-C3-C4 -180°; C5-C6-C7-C8 -84°; C6-C7-C8-O9 -71°; C7-C8-O9-H23 178°; C8-C10-C11-O12 -1°; hydrogen bond O9-H···O12 1.73 Å,3.17
4,C1-O2-C3-C4 -1°; C5-C6-C7-C8 78°; C6-C7-C8-O9 -73°; C7-C8-O9-H23 178°; C8-C10-C11-O12 -1°; hydrogen bond O9-H···O12 1.72 Å,3.23
5,C1-O2-C3-C4 1°; C5-C6-C7-C8 -102°; C6-C7-C8-O9 -73°; C7-C8-O9-H23 178°; C8-C10-C11-O12 -1°; hydrogen bond O9-H···O12 1.72 Å,3.29

**CS[C@H](O)/C=C\C(=O)P(C)C**

conformer,shape,relative energy (kJ/mol)
1,C1-S2-C3-O4 -63°; S2-C3-O4-H16 -69°; S2-C3-C5-C6 92°; C5-C6-C7-O8 -4°; C6-C7-P9-C10 -62°; hydrogen bond O4-H···O8 1.75 Å,0.00
2,C1-S2-C3-O4 -168°; S2-C3-O4-H16 58°; S2-C3-C5-C6 -106°; C5-C6-C7-O8 21°; C6-C7-P9-C10 162°,6.86
3,C1-S2-C3-O4 62°; S2-C3-O4-H16 55°; S2-C3-C5-C6 -82°; C5-C6-C7-O8 -5°; C6-C7-P9-C10 -164°,7.56
4,C1-S2-C3-O4 62°; S2-C3-O4-H16 52°; S2-C3-C5-C6 -92°; C5-C6-C7-O8 15°; C6-C7-P9-C10 59°,7.75
5,C1-S2-C3-O4 -69°; S2-C3-O4-H16 -45°; S2-C3-C5-C6 -85°; C5-C6-C7-O8 -6°; C6-C7-P9-C10 -165°,8.80

**FC(F)(F)ONC(=S)NC1CC1**

conformer,shape,relative energy (kJ/mol)
1,F1-C2-O5-N6 62°; C2-O5-N6-C7 -126°; O5-N6-C7-S8 -156°; N6-C7-N9-C10 178°; C7-N9-C10-C11 -150°,0.00
2,F1-C2-O5-N6 -179°; C2-O5-N6-C7 -128°; O5-N6-C7-S8 -154°; N6-C7-N9-C10 174°; C7-N9-C10-C11 148°,0.37
3,F1-C2-O5-N6 -178°; C2-O5-N6-C7 -86°; O5-N6-C7-S8 157°; N6-C7-N9-C10 180°; C7-N9-C10-C11 82°,11.80
4,F1-C2-O5-N6 -59°; C2-O5-N6-C7 -126°; O5-N6-C7-S8 -155°; N6-C7-N9-C10 175°; C7-N9-C10-C11 38°,17.41
5,F1-C2-O5-N6 61°; C2-O5-N6-C7 -146°; O5-N6-C7-S8 -139°; N6-C7-N9-C10 17°; C7-N9-C10-C11 -102°,18.71

19
FC(F)(F)ONC(=S)NC1CC1 conformer 1, 0.00 kJ/mol
F 1.325 1.177 -2.197
C 2.452 1.219 -1.498
F 2.791 2.480 -1.309
F 3.395 0.614 -2.201
O 2.304 0.675 -0.253
N 1.946 -0.702 -0.391
C 0.781 -1.051 0.306
S 0.588 -2.629 0.736
N -0.095 -0.060 0.489
C -1.346 -0.259 1.152
C -2.482 0.618 0.727
C -2.477 -0.844 0.368
H 2.732 -1.256 -0.075
H 0.210 0.879 0.298
H -1.263 -0.536 2.194
H -3.158 0.962 1.492
H -2.291 1.323 -0.069
H -3.148 -1.507 0.889
H -2.265 -1.105 -0.657

19
FC(F)(F)ONC(=S)NC1CC1 conformer 2, 0.37 kJ/mol
F 3.078 -1.084 2.231
C 1.779 -1.035 2.453
F 1.558 -1.032 3.757
F 1.215 -2.123 1.942
O 1.332 0.105 1.847
N -0.074 0.230 2.077
C -0.814 0.430 0.903
S -2.252 1.225 1.028
N -0.298 -0.116 -0.199
C -0.988 -0.116 -1.451
C -0.147 -0.044 -2.688
C -0.980 1.137 -2.267
H -0.214 1.001 2.718
H 0.570 -0.619 -0.121
H -1.885 -0.718 -1.467
H -0.465 -0.625 -3.539
H 0.922 0.032 -2.557
H -0.466 1.984 -1.840
H -1.873 1.367 -2.826

19
FC(F)(F)ONC(=S)NC1CC1 conformer 3, 11.80 kJ/mol
F 0.637 -3.201 2.282
C 1.247 -2.512 1.344
F 2.364 -3.141 0.990
F 1.596 -1.326 1.826
O 0.373 -2.418 0.296
N 0.935 -1.722 -0.810
C 0.814 -0.330 -0.795
S 1.892 0.552 -1.674
N -0.244 0.135 -0.125
C -0.518 1.533 0.001
C -1.223 2.225 -1.121
C -1.952 1.928 0.162
H 1.876 -2.038 -1.006
H -0.774 -0.516 0.431
H 0.238 2.089 0.537
H -0.937 3.243 -1.331
H -1.463 1.620 -1.982
H -2.172 2.741 0.835
H -2.688 1.137 0.141

19
FC(F)(F)ONC(=S)NC1CC1 conformer 4, 17.41 kJ/mol
F -1.248 3.988 -0.484
C -0.442 3.257 0.266
F -1.180 2.623 1.170
F 0.410 4.047 0.889
O 0.314 2.389 -0.472
N -0.558 1.516 -1.196
C -0.298 0.147 -0.984
S -0.772 -0.869 -2.200
N 0.233 -0.135 0.200
C 0.529 -1.413 0.795
C 1.059 -2.596 0.045
C -0.327 -2.631 0.645
H -0.461 1.738 -2.179
H 0.481 0.662 0.762
H 0.950 -1.248 1.774
H 1.104 -2.524 -1.029
H 1.850 -3.156 0.520
H -1.143 -2.578 -0.057
H -0.500 -3.216 1.535

**C=C[SiH2]CO**

conformer,shape,relative energy (kJ/mol)
1,C1-C2-Si3-C4 -103°; C2-Si3-C4-O5 54°; Si3-C4-O5-H13 -48°,0.00
2,C1-C2-Si3-C4 -119°; C2-Si3-C4-O5 -59°; Si3-C4-O5-H13 180°,0.41
3,C1-C2-Si3-C4 -9°; C2-Si3-C4-O5 62°; Si3-C4-O5-H13 174°,1.37
4,C1-C2-Si3-C4 -114°; C2-Si3-C4-O5 -177°; Si3-C4-O5-H13 -178°,1.96
5,C1-C2-Si3-C4 -112°; C2-Si3-C4-O5 177°; Si3-C4-O5-H13 -59°,3.95

13
C=C[SiH2]CO conformer 1, 0.00 kJ/mol
C -0.293 1.987 -0.789
C -0.439 1.218 0.298
Si 0.777 -0.113 0.745
C 0.015 -1.768 0.266
O -0.395 -1.773 -1.106
H -1.023 2.738 -1.065
H 0.573 1.894 -1.433
H -1.330 1.367 0.902
H 1.077 -0.100 2.192
H 2.010 0.116 -0.034
H -0.822 -2.023 0.925
H 0.747 -2.569 0.369
H -0.899 -0.972 -1.269

13
C=C[SiH2]CO conformer 2, 0.41 kJ/mol
C -1.088 1.919 1.054
C -0.236 1.358 0.188
Si -0.584 -0.254 -0.657
C 0.727 -1.529 -0.212
O 1.989 -1.001 -0.631
H -2.038 1.457 1.293
H -0.868 2.855 1.552
H 0.701 1.868 -0.009
H -0.599 -0.095 -2.125
H -1.900 -0.752 -0.199
H 0.510 -2.481 -0.708
H 0.713 -1.709 0.868
H 2.673 -1.636 -0.413

13
C=C[SiH2]CO conformer 3, 1.37 kJ/mol
C -1.411 0.763 -1.174
C -1.270 1.008 0.134
Si 0.082 0.270 1.166
C 1.029 -1.050 0.216
O 1.648 -0.456 -0.930
H -2.212 1.205 -1.753
H -0.717 0.126 -1.706
H -1.988 1.675 0.604
H 1.017 1.313 1.634
H -0.496 -0.392 2.358
H 0.344 -1.852 -0.078
H 1.777 -1.491 0.883
H 2.196 -1.118 -1.354

13
C=C[SiH2]CO conformer 4, 1.96 kJ/mol
C 0.062 -1.699 1.828
C 0.192 -0.417 1.466
Si -0.743 0.314 0.039
C 0.471 0.807 -1.313
O -0.265 1.422 -2.372
H -0.610 -2.367 1.304
H 0.615 -2.123 2.657
H 0.879 0.199 2.039
H -1.491 1.516 0.459
H -1.680 -0.708 -0.471
H 1.004 -0.084 -1.662
H 1.220 1.492 -0.901
H 0.345 1.649 -3.075

**CC(C)(C)COC(=O)/C=C/Br**

conformer,shape,relative energy (kJ/mol)
1,C1-C2-C5-O6 61°; C2-C5-O6-C7 -180°; C5-O6-C7-O8 0°; O6-C7-C9-C10 180°,0.00
2,C1-C2-C5-O6 -179°; C2-C5-O6-C7 -106°; C5-O6-C7-O8 -1°; O6-C7-C9-C10 180°,1.12
3,C1-C2-C5-O6 -61°; C2-C5-O6-C7 -180°; C5-O6-C7-O8 0°; O6-C7-C9-C10 0°,1.54
4,C1-C2-C5-O6 -178°; C2-C5-O6-C7 -105°; C5-O6-C7-O8 -2°; O6-C7-C9-C10 -2°,2.66